Electron affinities of radicals, calculated (gas phase, 298.15 K, ±3 kJ/mol)

radical: anion | electron affinity (kJ/mol)
C=CC(O)OC(=O)[CH]c1ccc([N+](=O)[O-])cc1: C=CC(O)OC(=O)[CH-]c1ccc([N+](=O)[O-])cc1 | 294.7